**Computed heats of reaction (isolated molecules, 298.15 K, ±0.03 eV)**

reaction: type; heat of reaction (eV); ΔG (eV)
COC(=O)c1cnno1 + O → CO + O=C(O)c1cnno1: hydrolysis of the C(=O)-O bond; 0.252; 0.204
COC(=O)c1cnno1 + O[N+](=O)[O-] → COC(=O)c1onnc1[N+](=O)[O-] + O: nitration of the aromatic ring with nitric acid; -0.694; -0.644